Conformers of CN(C)[C@H]1C(=O)NC(=O)[C@H]1C(F)(F)F (calculated, isolated molecules, atoms numbered as in the SMILES, hydrogens last, from a machine-learned potential, ±0.1 kcal/mol)

{"conformer": "1", "shape": "C1-N2-C4-C5 84°; C8-C10-C11-F12 53°", "energy_above_the_lowest_kcal_per_mol": 0.00}
{"conformer": "2", "shape": "C1-N2-C4-C5 169°; C8-C10-C11-F12 -53°", "energy_above_the_lowest_kcal_per_mol": 2.22}
{"conformer": "3", "shape": "C1-N2-C4-C5 -55°; C8-C10-C11-F12 180°", "energy_above_the_lowest_kcal_per_mol": 3.71}